## Conformers (computed, gas phase, atoms numbered as in the SMILES, hydrogens last, ±0.4 kJ/mol)

### O=S(=O)(N[C@@H]1CCCCS1)c1ccno1

{"conformer": "1", "shape": "O1-S2-N4-C5 41°; S2-N4-C5-C6 -161°; O1-S2-C11-C12 12°; N4 on C5 axial", "delta_e_kj_per_mol": 0.00}
{"conformer": "2", "shape": "O1-S2-N4-C5 -151°; S2-N4-C5-C6 -68°; O1-S2-C11-C12 126°; N4 on C5 axial", "delta_e_kj_per_mol": 4.13}
{"conformer": "3", "shape": "O1-S2-N4-C5 -141°; S2-N4-C5-C6 -76°; O1-S2-C11-C12 -1°; N4 on C5 axial", "delta_e_kj_per_mol": 5.67}
{"conformer": "4", "shape": "O1-S2-N4-C5 52°; S2-N4-C5-C6 -137°; O1-S2-C11-C12 149°; N4 on C5 equatorial", "delta_e_kj_per_mol": 6.42}
{"conformer": "5", "shape": "O1-S2-N4-C5 173°; S2-N4-C5-C6 44°; O1-S2-C11-C12 133°; N4 on C5 equatorial", "delta_e_kj_per_mol": 14.49}

### C=CCC(=O)O/N=C/C(N)=O

{"conformer": "1", "shape": "C1-C2-C3-C4 129°; C2-C3-C4-O5 16°; C3-C4-O6-N7 -177°; C4-O6-N7-C8 -178°; N7-C8-C9-N10 1°", "delta_e_kj_per_mol": 0.00}
{"conformer": "2", "shape": "C1-C2-C3-C4 119°; C2-C3-C4-O5 79°; C3-C4-O6-N7 177°; C4-O6-N7-C8 -180°; N7-C8-C9-N10 0°", "delta_e_kj_per_mol": 1.35}
{"conformer": "3", "shape": "C1-C2-C3-C4 -114°; C2-C3-C4-O5 113°; C3-C4-O6-N7 177°; C4-O6-N7-C8 179°; N7-C8-C9-N10 0°", "delta_e_kj_per_mol": 1.46}

### C=Cc1cncc([Si](C)(C)C)c1

{"conformer": "1", "shape": "C1-C2-C3-C4 -173°; C6-C7-Si8-C9 6°", "delta_e_kj_per_mol": 0.00}
{"conformer": "2", "shape": "C1-C2-C3-C4 -18°; C6-C7-Si8-C9 -123°", "delta_e_kj_per_mol": 1.26}